Bonds broken and formed, calculated (isolated molecules, 298.15 K, bond dissociation enthalpies in kcal/mol, ±0.6 kcal/mol)

CC(=O)CN(C)C(=O)COC(C)=O + hydrogen sulfide, S → CC(=O)OCC(=O)N(C)CS + acetaldehyde, CC=O: ΔH 9.7 kcal/mol
  broken: C-C in CC(=O)CN(C)C(=O)COC(C)=O 76.2, S-H in hydrogen sulfide, S 90.9
  formed: C-S in CC(=O)OCC(=O)N(C)CS 68.3, C-H in acetaldehyde, CC=O 89.1

CC(=O)CN(C)C(=O)C[N+](=O)[O-] + hydrogen, [H][H] → CC(=O)CN(C)C=O + nitromethane, C[N+](=O)[O-]: ΔH -9.4 kcal/mol
  broken: C-C in CC(=O)CN(C)C(=O)C[N+](=O)[O-] 82.7, H-H in hydrogen, [H][H] 104.1
  formed: C-H in CC(=O)CN(C)C=O 95.2, C-H in nitromethane, C[N+](=O)[O-] 101.0